Enthalpies of homolysis, computed (isolated molecules, 298.15 K, ±0.6 kcal/mol)

**NCC(C(=O)NCC(N)=O)C1CC1**

bond: radicals formed, enthalpy of homolysis (kcal/mol)
- C-C: [CH2]N + NC(=O)CNC(=O)[CH]C1CC1, 73.7
- C-C: [CH2]NC(=O)C(CN)C1CC1 + N[C]=O, 80.7
- C-H: NCC(C(=O)N[CH]C(N)=O)C1CC1 + [H] (hydrogen atom), 85.0
- C-N: [NH2] (amino radical) + [CH2]C(C(=O)NCC(N)=O)C1CC1, 86.5
- C-C: NC[CH]C1CC1 + NC(=O)CN[C]=O, 87.4
- C-H: NC[C](C(=O)NCC(N)=O)C1CC1 + [H] (hydrogen atom), 88.5
- C-H: N[CH]C(C(=O)NCC(N)=O)C1CC1 + [H] (hydrogen atom), 91.0
- C-C: NC[CH]C(=O)NCC(N)=O + [CH]1CC1, 92.3
- C-N: [NH]C(=O)C(CN)C1CC1 + [CH2]C(N)=O, 94.7
- C-N: NCC([C]=O)C1CC1 + [NH]CC(N)=O, 97.6
- N-H: [NH]CC(C(=O)NCC(N)=O)C1CC1 + [H] (hydrogen atom), 98.6
- C-N: NCC(C(=O)NC[C]=O)C1CC1 + [NH2] (amino radical), 100.5
- C-H: NCC([C]1CC1)C(=O)NCC(N)=O + [H] (hydrogen atom), 105.7
- C-H: NCC(C(=O)NCC(N)=O)C1[CH]C1 + [H] (hydrogen atom), 107.1
- N-H: NCC(C(=O)[N]CC(N)=O)C1CC1 + [H] (hydrogen atom), 109.5
- N-H: [NH]C(=O)CNC(=O)C(CN)C1CC1 + [H] (hydrogen atom), 114.7

**NCC(C(=O)NCC(N)=O)[N+](=O)[O-]**

- C-N: NC[CH]C(=O)NCC(N)=O + O=[N+][O-], 53.7
- C-C: [CH2]N + NC(=O)CNC(=O)[CH][N+](=O)[O-], 81.7
- C-C: [CH2]NC(=O)C(CN)[N+](=O)[O-] + N[C]=O, 82.0
- C-C: NC[CH][N+](=O)[O-] + NC(=O)CN[C]=O, 84.5
- C-H: NCC(C(=O)N[CH]C(N)=O)[N+](=O)[O-] + [H] (hydrogen atom), 87.1
- C-N: [NH2] (amino radical) + [CH2]C(C(=O)NCC(N)=O)[N+](=O)[O-], 89.4
- C-H: N[CH]C(C(=O)NCC(N)=O)[N+](=O)[O-] + [H] (hydrogen atom), 90.8
- C-N: [NH]C(=O)C(CN)[N+](=O)[O-] + [CH2]C(N)=O, 97.2
- C-H: NC[C](C(=O)NCC(N)=O)[N+](=O)[O-] + [H] (hydrogen atom), 97.6
- C-N: NCC([C]=O)[N+](=O)[O-] + [NH]CC(N)=O, 99.8
- C-N: NCC(C(=O)NC[C]=O)[N+](=O)[O-] + [NH2] (amino radical), 100.8
- N-H: [NH]CC(C(=O)NCC(N)=O)[N+](=O)[O-] + [H] (hydrogen atom), 102.1
- N-H: NCC(C(=O)[N]CC(N)=O)[N+](=O)[O-] + [H] (hydrogen atom), 112.4
- N-H: [NH]C(=O)CNC(=O)C(CN)[N+](=O)[O-] + [H] (hydrogen atom), 114.4

**NCC(C(=O)NCCl)C(F)(F)F**

- C-Cl: [CH2]NC(=O)C(CN)C(F)(F)F + [Cl] (chlorine atom), 77.9
- C-C: [CH2]N + O=C([CH]C(F)(F)F)NCCl, 84.2
- C-N: [NH2] (amino radical) + [CH2]C(C(=O)NCCl)C(F)(F)F, 89.1
- C-C: NC[CH]C(F)(F)F + O=[C]NCCl, 89.7
- C-C: NC[CH]C(=O)NCCl + F[C](F)F, 92.2
- C-H: N[CH]C(C(=O)NCCl)C(F)(F)F + [H] (hydrogen atom), 94.3
- C-H: NCC(C(=O)N[CH]Cl)C(F)(F)F + [H] (hydrogen atom), 94.7
- C-N: [NH]C(=O)C(CN)C(F)(F)F + [CH2]Cl, 97.3
- C-H: NC[C](C(=O)NCCl)C(F)(F)F + [H] (hydrogen atom), 99.0
- C-N: NCC([C]=O)C(F)(F)F + [NH]CCl, 99.1
- N-H: [NH]CC(C(=O)NCCl)C(F)(F)F + [H] (hydrogen atom), 101.6
- N-H: NCC(C(=O)[N]CCl)C(F)(F)F + [H] (hydrogen atom), 112.5
- C-F: NCC([C](F)F)C(=O)NCCl + [F] (fluorine atom), 126.6